## Computed conformers (isolated molecules, atoms numbered as in the SMILES, hydrogens last, machine-learned potential, ±0.1 kcal/mol)

### CC(=O)N[C@@H](Br)CCS(C)(=O)=O

conformer	shape	relative energy (kcal/mol)
1	C1-C2-N4-C5 -178°; C2-N4-C5-Br6 86°; N4-C5-C7-C8 -68°; C5-C7-C8-S9 86°; C7-C8-S9-C10 172°; hydrogen bond N4-H···O11 1.91 Å	0.00
2	C1-C2-N4-C5 -176°; C2-N4-C5-Br6 88°; N4-C5-C7-C8 55°; C5-C7-C8-S9 -107°; C7-C8-S9-C10 176°; hydrogen bond N4-H···O12 2.09 Å	1.54
3	C1-C2-N4-C5 177°; C2-N4-C5-Br6 82°; N4-C5-C7-C8 -77°; C5-C7-C8-S9 66°; C7-C8-S9-C10 -97°; hydrogen bond N4-H···O11 1.93 Å	1.62
4	C1-C2-N4-C5 15°; C2-N4-C5-Br6 84°; N4-C5-C7-C8 60°; C5-C7-C8-S9 70°; C7-C8-S9-C10 174°	2.70
5	C1-C2-N4-C5 175°; C2-N4-C5-Br6 -75°; N4-C5-C7-C8 49°; C5-C7-C8-S9 62°; C7-C8-S9-C10 170°	3.22

### CC(=O)N[C@@H](Br)CC[N+](=O)[O-]

conformer	shape	relative energy (kcal/mol)
1	C1-C2-N4-C5 -172°; C2-N4-C5-Br6 89°; N4-C5-C7-C8 59°; C5-C7-C8-N9 -74°; C7-C8-N9-O10 143°	0.00
2	C1-C2-N4-C5 -179°; C2-N4-C5-Br6 93°; N4-C5-C7-C8 60°; C5-C7-C8-N9 -73°; C7-C8-N9-O10 -42°	0.11
3	C1-C2-N4-C5 -170°; C2-N4-C5-Br6 89°; N4-C5-C7-C8 -61°; C5-C7-C8-N9 79°; C7-C8-N9-O10 81°; hydrogen bond N4-H···O11 2.07 Å	0.33
4	C1-C2-N4-C5 -172°; C2-N4-C5-Br6 88°; N4-C5-C7-C8 -61°; C5-C7-C8-N9 79°; C7-C8-N9-O10 79°; hydrogen bond N4-H···O11 2.08 Å	0.46
5	C1-C2-N4-C5 169°; C2-N4-C5-Br6 -74°; N4-C5-C7-C8 50°; C5-C7-C8-N9 60°; C7-C8-N9-O10 -101°	2.14

### CC(=O)N[C@@H](Br)CCc1ccc(C)cc1

conformer	shape	relative energy (kcal/mol)
1	C1-C2-N4-C5 -175°; C2-N4-C5-Br6 84°; N4-C5-C7-C8 -68°; C5-C7-C8-C9 59°; C7-C8-C9-C10 70°	0.00
2	C1-C2-N4-C5 -180°; C2-N4-C5-Br6 103°; N4-C5-C7-C8 69°; C5-C7-C8-C9 -66°; C7-C8-C9-C10 113°	0.69
3	C1-C2-N4-C5 12°; C2-N4-C5-Br6 80°; N4-C5-C7-C8 62°; C5-C7-C8-C9 55°; C7-C8-C9-C10 -108°	0.98
4	C1-C2-N4-C5 -169°; C2-N4-C5-Br6 91°; N4-C5-C7-C8 65°; C5-C7-C8-C9 66°; C7-C8-C9-C10 87°	1.04
5	C1-C2-N4-C5 14°; C2-N4-C5-Br6 78°; N4-C5-C7-C8 174°; C5-C7-C8-C9 -56°; C7-C8-C9-C10 106°	1.36

### CC(=O)NCC[C@@H](Br)C#N

conformer	shape	relative energy (kcal/mol)
1	C1-C2-N4-C5 176°; C2-N4-C5-C6 -90°; N4-C5-C6-C7 58°; C5-C6-C7-Br8 163°	0.00
2	C1-C2-N4-C5 175°; C2-N4-C5-C6 -68°; N4-C5-C6-C7 -62°; C5-C6-C7-Br8 -59°	0.35
3	C1-C2-N4-C5 -173°; C2-N4-C5-C6 75°; N4-C5-C6-C7 79°; C5-C6-C7-Br8 -178°	1.32
4	C1-C2-N4-C5 -173°; C2-N4-C5-C6 -92°; N4-C5-C6-C7 75°; C5-C6-C7-Br8 72°	1.35
5	C1-C2-N4-C5 -178°; C2-N4-C5-C6 76°; N4-C5-C6-C7 -175°; C5-C6-C7-Br8 179°	1.47

### CC(=O)NCC[C@@H](Br)[C@H]1CO1

conformer	shape	relative energy (kcal/mol)
1	C1-C2-N4-C5 179°; C2-N4-C5-C6 74°; N4-C5-C6-C7 51°; C5-C6-C7-Br8 57°; C6-C7-C9-C10 91°	0.00
2	C1-C2-N4-C5 179°; C2-N4-C5-C6 71°; N4-C5-C6-C7 48°; C5-C6-C7-Br8 57°; C6-C7-C9-C10 90°	0.02
3	C1-C2-N4-C5 179°; C2-N4-C5-C6 -74°; N4-C5-C6-C7 174°; C5-C6-C7-Br8 65°; C6-C7-C9-C10 92°	1.10
4	C1-C2-N4-C5 180°; C2-N4-C5-C6 96°; N4-C5-C6-C7 -67°; C5-C6-C7-Br8 170°; C6-C7-C9-C10 -131°	1.26
5	C1-C2-N4-C5 171°; C2-N4-C5-C6 -76°; N4-C5-C6-C7 -80°; C5-C6-C7-Br8 73°; C6-C7-C9-C10 -24°	2.07

### CC(=O)NCC[C@@H](Br)CF

conformer	shape	relative energy (kcal/mol)
1	C1-C2-N4-C5 177°; C2-N4-C5-C6 79°; N4-C5-C6-C7 55°; C5-C6-C7-Br8 60°; C6-C7-C9-F10 63°	0.00
2	C1-C2-N4-C5 -180°; C2-N4-C5-C6 95°; N4-C5-C6-C7 -67°; C5-C6-C7-Br8 171°; C6-C7-C9-F10 -52°	0.14
3	C1-C2-N4-C5 177°; C2-N4-C5-C6 -78°; N4-C5-C6-C7 177°; C5-C6-C7-Br8 65°; C6-C7-C9-F10 63°	0.73
4	C1-C2-N4-C5 179°; C2-N4-C5-C6 97°; N4-C5-C6-C7 -63°; C5-C6-C7-Br8 169°; C6-C7-C9-F10 179°	1.65
5	C1-C2-N4-C5 -178°; C2-N4-C5-C6 77°; N4-C5-C6-C7 172°; C5-C6-C7-Br8 -65°; C6-C7-C9-F10 59°	2.05